## Heats of reaction, calculated (isolated molecules, 298.15 K, from a machine-learned potential, ±4 kJ/mol)

reaction: reaction enthalpy (kJ/mol)
ON1CCN(F)CC1 + chlorine (ClCl) → ON1CCN(F)C(Cl)C1 + hydrogen chloride (Cl): -119
ON1CCN(F)CC1 + chlorine (ClCl) → ON1CCN(F)CC1Cl + hydrogen chloride (Cl): -127
C=CCC=CC(=O)OC[N+](=O)[O-] + hydrogen bromide (Br) → C=CCCC(Br)C(=O)OC[N+](=O)[O-]: -48
C=CCC=CC(=O)OC[N+](=O)[O-] + bromine (BrBr) → O=C(C=CCC(Br)CBr)OC[N+](=O)[O-]: -124
C=CCC=CC(=O)OC[N+](=O)[O-] + water (O) → C=CCCC(O)C(=O)OC[N+](=O)[O-]: -33
C=CCC=CC(=O)OC[N+](=O)[O-] + methane (C) → C=CCC=C + CC(=O)OC[N+](=O)[O-]: 23
C=CCC=CC(=O)OC[N+](=O)[O-] + hydrogen bromide (Br) → O=C(C=CCCCBr)OC[N+](=O)[O-]: -71
C=CCC=CC(=O)OC[N+](=O)[O-] + hydrogen ([H][H]) → CCCC=CC(=O)OC[N+](=O)[O-]: -128
C=CCC=CC(=O)OC[N+](=O)[O-] + 1,3-butadiene (C=CC=C) → O=C(C=CCC1CC=CCC1)OC[N+](=O)[O-]: -169
C=CCC=CC(=O)OC[N+](=O)[O-] + 3 hydrogen ([H][H]) → C=CCC=CC(=O)OCN + 2 water (O): -460
CC(=O)NC1CC(N(C)C)C(=O)O1 + chlorine (ClCl) → CC(=O)NC1CC(N(C)CCl)C(=O)O1 + hydrogen chloride (Cl): -132
CC(=O)NC1CC(N(C)C)C(=O)O1 + chlorine (ClCl) → CC(=O)NC1OC(=O)C(N(C)C)C1Cl + hydrogen chloride (Cl): -110
CC(=O)NC1CC(N(C)C)C(=O)O1 + methane (C) → ethane (CC) + CN(C)C1CC(NC=O)OC1=O: 45
CC(=O)NC1CC(N(C)C)C(=O)O1 + water (O) → acetic acid (CC(=O)O) + CN(C)C1CC(N)OC1=O: 9
COCNS(=O)(=O)c1cccc(NC(C)=O)c1 + chlorine (ClCl) → COCNS(=O)(=O)c1cc(NC(C)=O)ccc1Cl + hydrogen chloride (Cl): -112
COCNS(=O)(=O)c1cccc(NC(C)=O)c1 + water (O) → acetic acid (CC(=O)O) + COCNS(=O)(=O)c1cccc(N)c1: 1
COCNS(=O)(=O)c1cccc(NC(C)=O)c1 + chlorine (ClCl) → COC(Cl)NS(=O)(=O)c1cccc(NC(C)=O)c1 + hydrogen chloride (Cl): -136
COCNS(=O)(=O)c1cccc(NC(C)=O)c1 + chlorine (ClCl) → CC(=O)Nc1cccc(S(=O)(=O)NCOCCl)c1 + hydrogen chloride (Cl): -138
COCNS(=O)(=O)c1cccc(NC(C)=O)c1 + nitric acid (O[N+](=O)[O-]) → COCNS(=O)(=O)c1cc(NC(C)=O)cc([N+](=O)[O-])c1 + water (O): -123
COCNS(=O)(=O)c1cccc(NC(C)=O)c1 + nitric acid (O[N+](=O)[O-]) → COCNS(=O)(=O)c1cccc(NC(C)=O)c1[N+](=O)[O-] + water (O): -109
COCNS(=O)(=O)c1cccc(NC(C)=O)c1 + methane (C) → ethane (CC) + COCNS(=O)(=O)c1cccc(NC=O)c1: 37
COCNS(=O)(=O)c1cccc(NC(C)=O)c1 + chlorine (ClCl) → COCNS(=O)(=O)c1cc(Cl)cc(NC(C)=O)c1 + hydrogen chloride (Cl): -119
COCCC(CCc1ccccc1)OC(C)=O + water (O) → acetic acid (CC(=O)O) + COCCC(O)CCc1ccccc1: 2
COCCC(CCc1ccccc1)OC(C)=O + chlorine (ClCl) → COCCC(CCc1ccccc1Cl)OC(C)=O + hydrogen chloride (Cl): -129
COCCC(CCc1ccccc1)OC(C)=O + chlorine (ClCl) → COCCC(CCc1ccccc1)OC(=O)CCl + hydrogen chloride (Cl): -103
COCCC(CCc1ccccc1)OC(C)=O + chlorine (ClCl) → COCCC(CCc1ccc(Cl)cc1)OC(C)=O + hydrogen chloride (Cl): -129
COCCC(CCc1ccccc1)OC(C)=O + nitric acid (O[N+](=O)[O-]) → COCCC(CCc1ccc([N+](=O)[O-])cc1)OC(C)=O + water (O): -131
COCCC(CCc1ccccc1)OC(C)=O + nitric acid (O[N+](=O)[O-]) → COCCC(CCc1ccccc1[N+](=O)[O-])OC(C)=O + water (O): -120
COCCC(CCc1ccccc1)OC(C)=O + methane (C) → CCCc1ccccc1 + COCCCOC(C)=O: 23
COCCC(CCc1ccccc1)OC(C)=O + methane (C) → ethylbenzene (CCc1ccccc1) + COCCC(C)OC(C)=O: 8
CC(C)(C)COc1cccc([N+](=O)[O-])c1 + chlorine (ClCl) → CC(C)(C)C(Cl)Oc1cccc([N+](=O)[O-])c1 + hydrogen chloride (Cl): -130
CC(C)(C)COc1cccc([N+](=O)[O-])c1 + chlorine (ClCl) → CC(C)(C)COc1cccc([N+](=O)[O-])c1Cl + hydrogen chloride (Cl): -86
CC(C)(C)COc1cccc([N+](=O)[O-])c1 + methane (C) → neopentane (CC(C)(C)C) + COc1cccc([N+](=O)[O-])c1: 25
CC(C)(C)COc1cccc([N+](=O)[O-])c1 + methane (C) → isobutane (CC(C)C) + CCOc1cccc([N+](=O)[O-])c1: 23
CC(C)(C)COc1cccc([N+](=O)[O-])c1 + nitric acid (O[N+](=O)[O-]) → CC(C)(C)COc1cc([N+](=O)[O-])ccc1[N+](=O)[O-] + water (O): -98
CC(C)(C)COc1cccc([N+](=O)[O-])c1 + nitric acid (O[N+](=O)[O-]) → CC(C)(C)COc1ccc([N+](=O)[O-])c([N+](=O)[O-])c1 + water (O): -83
CC(C)(C)COc1cccc([N+](=O)[O-])c1 + chlorine (ClCl) → CC(C)(C)COc1cc(Cl)cc([N+](=O)[O-])c1 + hydrogen chloride (Cl): -117
CC(C)(C)COc1cccc([N+](=O)[O-])c1 + 3 hydrogen ([H][H]) → CC(C)(C)COc1cccc(N)c1 + 2 water (O): -456
CC(=O)Oc1cccc(NCC(N)=O)c1 + chlorine (ClCl) → CC(=O)Oc1cccc(NCC(N)=O)c1Cl + hydrogen chloride (Cl): -124
CC(=O)Oc1cccc(NCC(N)=O)c1 + nitric acid (O[N+](=O)[O-]) → CC(=O)Oc1cccc(NCC(N)=O)c1[N+](=O)[O-] + water (O): -114
CC(=O)Oc1cccc(NCC(N)=O)c1 + methane (C) → acetamide (CC(N)=O) + CNc1cccc(OC(C)=O)c1: 23
CC(=O)Oc1cccc(NCC(N)=O)c1 + water (O) → CC(=O)Oc1cccc(NCC(=O)O)c1 + ammonia (N): 10
CC(=O)Oc1cccc(NCC(N)=O)c1 + chlorine (ClCl) → CC(=O)Oc1cc(NCC(N)=O)ccc1Cl + hydrogen chloride (Cl): -116
CC(=O)Oc1cccc(NCC(N)=O)c1 + chlorine (ClCl) → CC(=O)Oc1cccc(NC(Cl)C(N)=O)c1 + hydrogen chloride (Cl): -131
CC(=O)Oc1cccc(NCC(N)=O)c1 + nitric acid (O[N+](=O)[O-]) → CC(=O)Oc1ccc([N+](=O)[O-])c(NCC(N)=O)c1 + water (O): -133
CC(=O)Oc1cccc(NCC(N)=O)c1 + water (O) → acetic acid (CC(=O)O) + NC(=O)CNc1cccc(O)c1: -10